## Geometry and vibrations (calculated, gas phase, Å, at the energy minimum)

### CC(C)(C)CCCCCC#N, C10H19N

30
CC(C)(C)CCCCCC#N C10H19N
C 0.558 2.576 -1.141
H 0.336 3.461 -1.738
H -1.940 2.421 -2.283
H -1.154 0.151 0.670
H -0.973 -1.157 2.844
H -0.201 0.318 -3.632
H 0.398 0.882 1.033
H 1.366 1.038 -3.252
H 1.456 -1.384 1.010
N -0.733 -4.656 2.386
C -0.144 1.351 -1.725
C -1.656 1.559 -1.677
H 0.024 2.064 -3.768
H -2.181 0.686 -2.069
H 1.626 -2.737 3.168
H 0.605 -0.457 3.157
H 0.399 -2.546 4.412
H 1.641 2.438 -1.134
C 0.256 0.079 -0.965
H -0.224 -0.776 -1.453
C 0.096 -1.288 2.667
H -2.007 1.739 -0.661
C -0.077 0.041 0.521
C 0.559 -2.585 3.336
C -0.153 -3.752 2.814
H -0.111 -2.104 0.689
C 0.381 -1.256 1.174
H 0.234 2.777 -0.120
H 1.335 -0.066 -1.084
C 0.287 1.183 -3.181

Vibrational wavenumbers, cm⁻¹: 19, 43, 76, 100, 103, 142, 201, 235, 236, 264, 280, 283, 336, 345, 369, 396, 410, 451, 500, 582, 739, 760, 774, 852, 863, 936, 938, 951, 952, 959, 1015, 1028, 1040, 1077, 1088, 1107, 1114, 1158, 1216, 1250, 1264, 1290, 1298, 1309, 1341, 1353, 1353, 1368, 1401, 1401, 1403, 1418, 1430, 1481, 1482, 1487, 1492, 1493, 1494, 1499, 1514, 1515, 1515, 1525, 2297, 3002, 3015, 3021, 3023, 3027, 3030, 3040, 3042, 3055, 3061, 3078, 3094, 3096, 3097, 3100, 3103, 3106, 3110, 3110
Zero-point energy: 171.3 kcal/mol
Entropy at 298.15 K (vibrations below 60 cm^-1 counted as 60): 482.8 J/(mol K)
Rotational constants (GHz): 2.463, 0.356, 0.339

### CC(C)(C)CCCCCCl, C9H19Cl

29
CC(C)(C)CCCCCCl C9H19Cl
H -1.463 1.559 -1.540
H -3.047 -0.983 1.560
H 1.848 -1.127 0.997
H 1.653 -1.577 -0.686
H 5.228 -0.319 -0.381
H -2.265 0.045 -1.970
H -1.735 1.125 2.165
H 3.047 0.380 -1.374
H 0.523 0.598 -1.137
H -2.883 2.024 1.170
C 3.085 -0.011 -0.355
H -4.117 -0.030 0.527
C -3.177 -0.584 0.553
H -3.197 1.381 -1.291
H 0.720 1.051 0.544
C -2.006 0.318 0.168
C 1.784 -0.723 -0.018
C 4.315 -0.878 -0.201
C -1.936 1.483 1.154
H -3.262 -1.426 -0.136
C -2.241 0.857 -1.241
H -0.840 -1.376 -0.449
Cl 4.324 -2.230 -1.378
H -0.631 -0.938 1.235
H -1.154 2.192 0.882
C 0.575 0.197 -0.122
H 4.362 -1.334 0.785
C -0.722 -0.522 0.226
H 3.210 0.848 0.311

Vibrational wavenumbers, cm⁻¹: 21, 47, 79, 100, 113, 149, 222, 236, 262, 275, 281, 320, 336, 355, 410, 432, 462, 526, 683, 740, 760, 787, 859, 913, 937, 950, 952, 959, 1005, 1028, 1039, 1075, 1085, 1100, 1113, 1142, 1206, 1243, 1262, 1287, 1296, 1303, 1331, 1341, 1352, 1356, 1401, 1402, 1402, 1416, 1429, 1480, 1483, 1487, 1493, 1494, 1494, 1496, 1513, 1514, 1515, 1525, 3002, 3017, 3020, 3021, 3023, 3027, 3030, 3040, 3062, 3071, 3085, 3092, 3096, 3096, 3100, 3102, 3107, 3110, 3148
Zero-point energy: 166.6 kcal/mol
Entropy at 298.15 K (vibrations below 60 cm^-1 counted as 60): 472.8 J/(mol K)
Rotational constants (GHz): 2.709, 0.324, 0.314

### CC(C)(C)CCCCCS(C)(=O)=O, C10H22O2S

35
CC(C)(C)CCCCCS(C)(=O)=O C10H22O2S
S 0.600 0.630 4.261
C -0.580 -0.693 -2.742
H 1.376 1.739 0.088
H -0.856 1.016 6.013
H 0.597 -1.196 -0.171
H -0.706 -2.474 -1.491
H 0.522 -2.564 -2.757
H -0.478 0.215 2.233
H 0.643 -0.732 -4.535
C -0.955 1.128 4.936
H 1.477 -0.264 -2.302
C 0.460 -0.141 -0.422
H -0.412 0.679 -4.416
H -1.143 2.167 4.681
H -0.521 0.149 -0.039
C -0.480 -2.201 -2.522
H -2.063 0.870 -2.479
C 0.494 0.049 -1.934
H -1.736 0.473 4.560
H -2.729 -0.681 -2.994
O 1.592 1.568 4.700
H 0.137 1.883 2.341
H 0.410 1.118 -2.155
C 1.645 0.424 1.773
C -0.345 -0.393 -4.222
C 1.546 0.674 0.272
H -2.220 -0.459 -1.324
H -1.088 -0.896 -4.842
C -1.978 -0.212 -2.358
C 0.375 0.832 2.511
H -1.187 -2.726 -3.165
H 2.483 0.986 2.188
H 2.511 0.434 -0.180
O 0.770 -0.769 4.532
H 1.840 -0.632 1.964

Vibrational wavenumbers, cm⁻¹: 17, 26, 43, 79, 89, 110, 138, 158, 200, 220, 236, 269, 278, 285, 305, 313, 336, 341, 366, 390, 411, 476, 496, 502, 544, 725, 757, 762, 776, 780, 839, 921, 934, 949, 951, 959, 960, 972, 981, 1029, 1037, 1066, 1090, 1100, 1108, 1138, 1180, 1204, 1240, 1264, 1286, 1287, 1298, 1326, 1336, 1352, 1354, 1374, 1385, 1394, 1401, 1402, 1412, 1430, 1457, 1464, 1465, 1481, 1487, 1491, 1493, 1493, 1507, 1510, 1514, 1515, 1525, 3001, 3019, 3021, 3024, 3028, 3031, 3039, 3048, 3056, 3061, 3062, 3083, 3096, 3098, 3100, 3100, 3103, 3106, 3110, 3125, 3167, 3174
Zero-point energy: 196.5 kcal/mol
Entropy at 298.15 K (vibrations below 60 cm^-1 counted as 60): 539.9 J/(mol K)
Rotational constants (GHz): 1.657, 0.213, 0.206